Calculated deprotonation enthalpies (isolated molecules, 298.15 K, ±0.5 kcal/mol)

O=C(O)CO:

{"ion_formed": "O=C([O-])CO", "atom": "O", "deprotonation_enthalpy_kcal_per_mol": 334.6}
{"ion_formed": "O=C(O)[CH-]O", "atom": "C", "deprotonation_enthalpy_kcal_per_mol": 368.9}

CS(=O)(=O)CBC1CC1:

{"ion_formed": "CS(=O)(=O)[CH-]BC1CC1", "atom": "C", "deprotonation_enthalpy_kcal_per_mol": 337.7}

OC(S)c1ccno1:

{"ion_formed": "OC([S-])c1ccno1", "atom": "S", "deprotonation_enthalpy_kcal_per_mol": 334.4}

[N-]=[N+]=CCCC[N+](=O)[O-]:

{"ion_formed": "[N-]=[N+]=CCC[CH-][N+](=O)[O-]", "atom": "C", "deprotonation_enthalpy_kcal_per_mol": 350.2}

COC(=O)C(=O)B(O)O:

{"ion_formed": "COC(=O)C(=O)B([O-])O", "atom": "O", "deprotonation_enthalpy_kcal_per_mol": 345.3}

COC1CNC1P(C)C:

{"ion_formed": "COC1C[N-]C1P(C)C", "atom": "N", "deprotonation_enthalpy_kcal_per_mol": 380.8}